Bond strengths of NCCc1ccco1, computed (isolated molecules, 298.15 K, ±0.02 eV):

bond	radicals formed	bond dissociation enthalpy (eV)
C-C	[CH2]N + [CH2]c1ccco1	2.950
C-H	NC[CH]c1ccco1 + hydrogen atom ([H])	3.742
C-N	amino radical ([NH2]) + [CH2]Cc1ccco1	3.780
C-H	N[CH]Cc1ccco1 + hydrogen atom ([H])	4.011
N-H	[NH]CCc1ccco1 + hydrogen atom ([H])	4.360
C-C	[CH2]CN + [c]1ccco1	4.909
C-H	NCCc1cc[c]o1 + hydrogen atom ([H])	5.188
C-H	NCCc1c[c]co1 + hydrogen atom ([H])	5.192
C-H	NCCc1[c]cco1 + hydrogen atom ([H])	5.208